Calculated conformers (gas phase, atoms numbered as in the SMILES, hydrogens last, machine-learned potential, ±0.1 kcal/mol):

**OCC[C@@H](O)/C=C/[C@@H]1CO1**

conformer	shape	ΔE (kcal/mol)
1	H11-O1-C2-C3 48°; O1-C2-C3-C4 -75°; C2-C3-C4-O5 58°; C3-C4-O5-H17 176°; C3-C4-C6-C7 121°; hydrogen bond O1-H···O5 1.99 Å	0.00
2	H11-O1-C2-C3 -53°; O1-C2-C3-C4 67°; C2-C3-C4-O5 -62°; C3-C4-O5-H17 -60°; C3-C4-C6-C7 -124°; hydrogen bond O1-H···O5 2.08 Å	0.92
3	H11-O1-C2-C3 -78°; O1-C2-C3-C4 50°; C2-C3-C4-O5 46°; C3-C4-O5-H17 170°; C3-C4-C6-C7 119°	1.12
4	H11-O1-C2-C3 -171°; O1-C2-C3-C4 67°; C2-C3-C4-O5 63°; C3-C4-O5-H17 66°; C3-C4-C6-C7 -131°	2.08
5	H11-O1-C2-C3 52°; O1-C2-C3-C4 -69°; C2-C3-C4-O5 60°; C3-C4-O5-H17 68°; C3-C4-C6-C7 -133°; hydrogen bond O1-H···O5 2.05 Å	2.35

**OCC[C@@H](O)/C=C/[C@H]1CO1**

conformer	shape	ΔE (kcal/mol)
1	H11-O1-C2-C3 50°; O1-C2-C3-C4 -76°; C2-C3-C4-O5 57°; C3-C4-O5-H17 178°; C3-C4-C6-C7 121°; hydrogen bond O1-H···O5 2.00 Å	0.00
2	H11-O1-C2-C3 -71°; O1-C2-C3-C4 -62°; C2-C3-C4-O5 65°; C3-C4-O5-H17 -43°; C3-C4-C6-C7 -118°; hydrogen bond O5-H···O1 1.97 Å	0.43
3	H11-O1-C2-C3 -43°; O1-C2-C3-C4 70°; C2-C3-C4-O5 -60°; C3-C4-O5-H17 175°; C3-C4-C6-C7 120°; hydrogen bond O1-H···O5 1.98 Å	0.93
4	H11-O1-C2-C3 -174°; O1-C2-C3-C4 56°; C2-C3-C4-O5 -75°; C3-C4-O5-H17 48°; C3-C4-C6-C7 110°; hydrogen bond O5-H···O1 2.00 Å	1.96
5	H11-O1-C2-C3 -173°; O1-C2-C3-C4 65°; C2-C3-C4-O5 61°; C3-C4-O5-H17 178°; C3-C4-C6-C7 120°	2.17

**OCC[C@@H](O)/C=C\[C@H]1CO1**

conformer	shape	ΔE (kcal/mol)
1	H11-O1-C2-C3 136°; O1-C2-C3-C4 -60°; C2-C3-C4-O5 177°; C3-C4-O5-H17 -175°; C3-C4-C6-C7 98°; hydrogen bond O1-H···O10 2.16 Å	0.00
2	H11-O1-C2-C3 49°; O1-C2-C3-C4 -75°; C2-C3-C4-O5 58°; C3-C4-O5-H17 -174°; C3-C4-C6-C7 102°; hydrogen bond O1-H···O5 2.00 Å	0.89
3	H11-O1-C2-C3 69°; O1-C2-C3-C4 -66°; C2-C3-C4-O5 174°; C3-C4-O5-H17 52°; C3-C4-C6-C7 116°; hydrogen bond O1-H···O10 1.92 Å	0.94
4	H11-O1-C2-C3 176°; O1-C2-C3-C4 -61°; C2-C3-C4-O5 71°; C3-C4-O5-H17 -44°; C3-C4-C6-C7 -120°; hydrogen bond O5-H···O1 1.93 Å	1.15
5	H11-O1-C2-C3 -170°; O1-C2-C3-C4 66°; C2-C3-C4-O5 63°; C3-C4-O5-H17 -169°; C3-C4-C6-C7 -142°; hydrogen bond O5-H···O10 1.89 Å	2.51

**OCC/C=C\[C@@H](O)CCl**

conformer	shape	ΔE (kcal/mol)
1	H10-O1-C2-C3 -63°; O1-C2-C3-C4 77°; C2-C3-C4-C5 -84°; C4-C5-C6-O7 96°; C5-C6-O7-H18 67°; hydrogen bond O1-H···O7 2.02 Å	0.00
2	H10-O1-C2-C3 80°; O1-C2-C3-C4 69°; C2-C3-C4-C5 -90°; C4-C5-C6-O7 95°; C5-C6-O7-H18 -55°; hydrogen bond O7-H···O1 1.99 Å	0.06
3	H10-O1-C2-C3 64°; O1-C2-C3-C4 -61°; C2-C3-C4-C5 113°; C4-C5-C6-O7 151°; C5-C6-O7-H18 174°	0.08
4	H10-O1-C2-C3 80°; O1-C2-C3-C4 69°; C2-C3-C4-C5 -91°; C4-C5-C6-O7 94°; C5-C6-O7-H18 -51°; hydrogen bond O7-H···O1 2.00 Å	1.51
5	H10-O1-C2-C3 -179°; O1-C2-C3-C4 -176°; C2-C3-C4-C5 -116°; C4-C5-C6-O7 152°; C5-C6-O7-H18 174°	1.64

**OCC/C=C\[C@@H](O)CF**

conformer	shape	ΔE (kcal/mol)
1	H10-O1-C2-C3 -177°; O1-C2-C3-C4 67°; C2-C3-C4-C5 -99°; C4-C5-C6-O7 88°; C5-C6-O7-H18 -54°; hydrogen bond O7-H···O1 1.94 Å	0.00
2	H10-O1-C2-C3 -58°; O1-C2-C3-C4 77°; C2-C3-C4-C5 -87°; C4-C5-C6-O7 94°; C5-C6-O7-H18 64°; hydrogen bond O1-H···O7 2.02 Å	0.33
3	H10-O1-C2-C3 -24°; O1-C2-C3-C4 -59°; C2-C3-C4-C5 104°; C4-C5-C6-O7 -41°; C5-C6-O7-H18 176°; hydrogen bond O1-H···O7 1.96 Å	0.62
4	H10-O1-C2-C3 64°; O1-C2-C3-C4 -72°; C2-C3-C4-C5 93°; C4-C5-C6-O7 120°; C5-C6-O7-H18 -51°	0.70
5	H10-O1-C2-C3 -180°; O1-C2-C3-C4 178°; C2-C3-C4-C5 114°; C4-C5-C6-O7 156°; C5-C6-O7-H18 172°	2.07